Enthalpies of homolysis, calculated (gas phase, 298.15 K, machine-learned potential, ±0.5 kcal/mol)

c1ccc(-c2cc(C3CC3)no2)cc1:

| bond | radicals formed | enthalpy of homolysis (kcal/mol) |
| --- | --- | --- |
| C-H | c1ccc(-c2cc([C]3CC3)no2)cc1 + [H] | 102.1 |
| C-H | [CH]1CC1c1cc(-c2ccccc2)on1 + [H] | 108.9 |
| C-H | [c]1ccccc1-c1cc(C2CC2)no1 + [H] | 112.8 |
| C-H | [c]1cccc(-c2cc(C3CC3)no2)c1 + [H] | 112.9 |
| C-H | [c]1ccc(-c2cc(C3CC3)no2)cc1 + [H] | 113.0 |
| C-C | [c]1cc(-c2ccccc2)on1 + [CH]1CC1 | 118.9 |
| C-H | [c]1c(C2CC2)noc1-c1ccccc1 + [H] | 120.3 |
| C-C | [c]1ccccc1 + [c]1cc(C2CC2)no1 | 125.9 |

CN(C)CNCc1ccccc1:

| bond | radicals formed | enthalpy of homolysis (kcal/mol) |
| --- | --- | --- |
| C-N | CN(C)C[NH] + [CH2]c1ccccc1 | 71.2 |
| C-N | C[N]C + [CH2]NCc1ccccc1 | 75.0 |
| C-N | [CH2]N(C)C + [NH]Cc1ccccc1 | 78.0 |
| C-N | [CH3] + C[N]CNCc1ccccc1 | 78.7 |
| C-H | CN(C)CN[CH]c1ccccc1 + [H] | 80.8 |
| C-H | [CH2]N(C)CNCc1ccccc1 + [H] | 92.1 |
| C-H | CN(C)[CH]NCc1ccccc1 + [H] | 92.2 |
| N-H | CN(C)C[N]Cc1ccccc1 + [H] | 95.4 |
| C-C | [CH2]NCN(C)C + [c]1ccccc1 | 95.5 |
| C-H | CN(C)CNCc1[c]cccc1 + [H] | 112.2 |
| C-H | CN(C)CNCc1c[c]ccc1 + [H] | 112.3 |
| C-H | CN(C)CNCc1cc[c]cc1 + [H] | 112.7 |

O=[N+]([O-])c1nonc1Cl:

| bond | radicals formed | enthalpy of homolysis (kcal/mol) |
| --- | --- | --- |
| C-N | O=[N+][O-] + Clc1[c]non1 | 66.0 |
| C-Cl | O=[N+]([O-])c1[c]non1 + [Cl] | 97.9 |

C#Cc1cccc(Br)c1:

| bond | radicals formed | enthalpy of homolysis (kcal/mol) |
| --- | --- | --- |
| C-Br | C#Cc1c[c]ccc1 + [Br] | 81.8 |
| C-H | C#Cc1c[c]cc(Br)c1 + [H] | 113.1 |
| C-H | C#Cc1cc[c]c(Br)c1 + [H] | 114.3 |
| C-H | C#Cc1[c]ccc(Br)c1 + [H] | 114.6 |
| C-H | C#Cc1[c]c(Br)ccc1 + [H] | 115.3 |
| C-H | [C]#Cc1cccc(Br)c1 + [H] | 131.6 |
| C-C | [C]#C + Brc1c[c]ccc1 | 139.3 |

CC(C)(C)c1cccc(C=O)n1:

| bond | radicals formed | enthalpy of homolysis (kcal/mol) |
| --- | --- | --- |
| C-C | [CH3] + C[C](C)c1cccc(C=O)n1 | 76.0 |
| C-H | CC(C)(C)c1cccc([C]=O)n1 + [H] | 93.2 |
| C-C | CC(C)(C)c1ccc[c]n1 + [CH]=O | 93.5 |
| C-C | C[C](C)C + O=Cc1ccc[c]n1 | 97.0 |
| C-H | [CH2]C(C)(C)c1cccc(C=O)n1 + [H] | 102.3 |
| C-H | CC(C)(C)c1c[c]cc(C=O)n1 + [H] | 112.0 |
| C-H | CC(C)(C)c1[c]ccc(C=O)n1 + [H] | 112.1 |
| C-H | CC(C)(C)c1cc[c]c(C=O)n1 + [H] | 115.4 |

CN=Cc1ccc([N+](=O)[O-])cc1:

| bond | radicals formed | enthalpy of homolysis (kcal/mol) |
| --- | --- | --- |
| C-N | CN=Cc1cc[c]cc1 + O=[N+][O-] | 73.5 |
| C-N | [CH3] + [N]=Cc1ccc([N+](=O)[O-])cc1 | 77.3 |
| C-H | [CH2]N=Cc1ccc([N+](=O)[O-])cc1 + [H] | 83.7 |
| C-H | CN=[C]c1ccc([N+](=O)[O-])cc1 + [H] | 98.5 |
| C-C | [CH]=NC + O=[N+]([O-])c1cc[c]cc1 | 106.2 |
| C-H | CN=Cc1[c]cc([N+](=O)[O-])cc1 + [H] | 113.8 |
| C-H | CN=Cc1c[c]c([N+](=O)[O-])cc1 + [H] | 115.4 |